Enthalpies of isomers (computed, isolated molecules, 298.15 K)

C7H13NO5 (±0.2 kcal/mol):

isomer: enthalpy above the lowest of these (kcal/mol)
CC(=O)NC[C@@H](O)[C@@H](O)CC(=O)O: 4.1
CC(=O)NC[C@@H](O)[C@H](O)CC(=O)O: 0.0

C11H16OS (±0.2 kcal/mol):

C=C[C@@H](S/C=C/C1CCC1)C(C)=O: 0.6
C=C[C@@H](S/C=C\C1CCC1)C(C)=O: 0.0

C13H17NO (±0.7 kcal/mol):

Cc1ccc(CN(C)/C=C/[C@@H]2CO2)cc1: 54.2
C=Cc1cccc(NC(=O)CC(C)C)c1: 4.3
C=C[C@@H](CO)C[C@@H](C=C)c1ccncc1: 43.5
COc1cc2cccc(C(C)(C)C)c2[nH]1: 10.0
C=CC/C(=N\CCc1ccccc1)OC: 33.5
c1cncc(C[C@@H]2CCO[C@@H]3CC[C@H]23)c1: 33.2
O=CN1CCC(Cc2ccccc2)CC1: 0.0
COc1ccc2c(C(C)(C)C)c[nH]c2c1: 9.6
CC(=O)CN(C)/C=C/c1ccc(C)cc1: 24.3
CNc1cccc2c1CC[C@@H](C(C)=O)C2: 2.9
CC(C)(C)/N=C/C=C\Oc1ccccc1: 34.6
Cc1ccc(CC(=O)/N=C\C(C)C)cc1: 8.8

C6H12N2O4 (±0.5 kcal/mol):

CC(C)COC(=O)[C@@H](N)[N+](=O)[O-]: 85.6
COC(=O)CC[C@@H](C)N[N+](=O)[O-]: 96.4
CO/C(C[N+](=O)[O-])=N/CCCO: 113.5
CC(=O)N[C@@H](N)C(=O)OCCO: 19.3
COOCC(=O)NCNC(C)=O: 80.3
CC(=O)NC[C@@H](O)[C@@H](O)C(N)=O: 0.0
CN(C)[C@@H](O)C(=O)OCC(N)=O: 25.9
CC(C)CNC(=O)OC[N+](=O)[O-]: 78.6
COCNC(=O)NCC(=O)OC: 25.8
CC(=O)NCOC(=O)[C@@H](O)CN: 18.5
CO[C@@H](N)C(=O)NCCC(=O)O: 17.2
CN(C)CC(=O)C[C@@H](O)[N+](=O)[O-]: 106.7

C6H10F2O (±0.19 kcal/mol):

CO[C@@H]1CC[C@@H]1C(F)F: 1.1
CO[C@@H]1CC[C@H]1C(F)F: 0.0

C7H13NO3S (±0.2 kcal/mol):

CS(=O)(=O)[C@@H]1CC[C@H](CN)C1=O: 0.6
CS(=O)(=O)[C@@H]1CC[C@@H](CN)C1=O: 0.0

C11H23BrN2O3S3 (±0.3 kcal/mol):

CS[C@@](S)(CS(C)(=O)=O)[C@@](C)(CCN)[C@]1(Br)CNCO1: 1.2
CS[C@@](S)(CS(C)(=O)=O)[C@@](C)(CCN)[C@@]1(Br)CNCO1: 0.0
CS[C@@](S)(CS(C)(=O)=O)[C@](C)(CCN)[C@@]1(Br)CNCO1: 2.2
CS[C@@](S)(CS(C)(=O)=O)[C@](C)(CCN)[C@]1(Br)CNCO1: 1.0

C10H9N3O2 (±0.7 kcal/mol):

ONc1ncoc1/N=C/c1ccccc1: 90.0
NC(=O)c1ccc2c(C(N)=O)c[nH]c2c1: 0.0
NCc1ccc2ccc([N+](=O)[O-])cc2n1: 91.9
N#Cc1ccc(/C(CC(N)=O)=N/O)cc1: 56.9